## Computed conformers of NC[C@@H](OC(F)F)[C@@](F)(NO)c1nnccc1O (isolated molecules, atoms numbered as in the SMILES, hydrogens last, ±0.1 kcal/mol)

{"conformer": "1", "shape": "H19-N1-C2-C3 -168°; N1-C2-C3-O4 -46°; C2-C3-O4-C5 -138°; C3-O4-C5-F6 70°; C2-C3-C8-F9 -168°; hydrogen bond O11-H···N1 1.87 Å", "energy_above_the_lowest_kcal_per_mol": 0.00}
{"conformer": "2", "shape": "H19-N1-C2-C3 -161°; N1-C2-C3-O4 168°; C2-C3-O4-C5 -110°; C3-O4-C5-F6 71°; C2-C3-C8-F9 -55°", "energy_above_the_lowest_kcal_per_mol": 2.15}
{"conformer": "3", "shape": "H19-N1-C2-C3 -68°; N1-C2-C3-O4 70°; C2-C3-O4-C5 -133°; C3-O4-C5-F6 106°; C2-C3-C8-F9 65°", "energy_above_the_lowest_kcal_per_mol": 2.36}
{"conformer": "4", "shape": "H19-N1-C2-C3 55°; N1-C2-C3-O4 -47°; C2-C3-O4-C5 -111°; C3-O4-C5-F6 69°; C2-C3-C8-F9 -53°", "energy_above_the_lowest_kcal_per_mol": 3.17}
{"conformer": "5", "shape": "H19-N1-C2-C3 65°; N1-C2-C3-O4 -177°; C2-C3-O4-C5 -121°; C3-O4-C5-F6 73°; C2-C3-C8-F9 72°", "energy_above_the_lowest_kcal_per_mol": 3.18}